Conformers, calculated (isolated molecules, atoms numbered as in the SMILES, hydrogens last, ±0.4 kJ/mol):

C1CC[C@H](CNC2C[C@@H]3CNC[C@H]3C2)[C@H]2CCC[C@@H]2C1:

conformer: shape | ΔE (kJ/mol)
- 1: C3-C4-C5-N6 67°; C4-C5-N6-C7 -178°; C5-N6-C7-C8 -163° | 0.0
- 2: C3-C4-C5-N6 -65°; C4-C5-N6-C7 -177°; C5-N6-C7-C8 -163° | 1.3
- 3: C3-C4-C5-N6 55°; C4-C5-N6-C7 177°; C5-N6-C7-C8 172° | 2.9
- 4: C3-C4-C5-N6 58°; C4-C5-N6-C7 175°; C5-N6-C7-C8 68° | 5.1

CN(C)c1cc(C(N)=O)c2ccsc2c1:

- 1: C1-N2-C4-C5 21°; C5-C6-C7-N8 -30°; C6-C7-N8-H23 -172° | 0.0
- 2: C1-N2-C4-C5 -166°; C5-C6-C7-N8 -148°; C6-C7-N8-H23 169° | 0.5

CC/C=C/C(=O)CC:

- 1: C1-C2-C3-C4 0°; C3-C4-C5-O6 -179°; C4-C5-C7-C8 179° | 0.0
- 2: C1-C2-C3-C4 0°; C3-C4-C5-O6 0°; C4-C5-C7-C8 -180° | 0.3
- 3: C1-C2-C3-C4 -119°; C3-C4-C5-O6 0°; C4-C5-C7-C8 -180° | 0.8
- 4: C1-C2-C3-C4 -116°; C3-C4-C5-O6 -179°; C4-C5-C7-C8 -84° | 4.3
- 5: C1-C2-C3-C4 2°; C3-C4-C5-O6 180°; C4-C5-C7-C8 -84° | 4.3

CC/C=C\C(=O)CC:

- 1: C1-C2-C3-C4 -91°; C3-C4-C5-O6 14°; C4-C5-C7-C8 180° | 0.0
- 2: C1-C2-C3-C4 -94°; C3-C4-C5-O6 19°; C4-C5-C7-C8 70° | 4.3
- 3: C1-C2-C3-C4 -90°; C3-C4-C5-O6 12°; C4-C5-C7-C8 -77° | 4.8

CC(=O)NCC#CC[N+](=O)[O-]:

- 1: C1-C2-N4-C5 177°; C2-N4-C5-C6 160°; C7-C8-N9-O10 172° | 0.0
- 2: C1-C2-N4-C5 -172°; C2-N4-C5-C6 95°; C7-C8-N9-O10 95° | 1.4
- 3: C1-C2-N4-C5 173°; C2-N4-C5-C6 -92°; C7-C8-N9-O10 90° | 1.5
- 4: C1-C2-N4-C5 -176°; C2-N4-C5-C6 -166°; C7-C8-N9-O10 82° | 2.1

O=[N+]([O-])c1cccc2cc(Oc3ccnnc3)ccc12:

- 1: O1-N2-C4-C5 -34°; C9-C10-O11-C12 -122°; C10-O11-C12-C13 15° | 0.0
- 2: O1-N2-C4-C5 -35°; C9-C10-O11-C12 -54°; C10-O11-C12-C13 -21° | 1.8
- 3: O1-N2-C4-C5 -35°; C9-C10-O11-C12 -127°; C10-O11-C12-C13 -161° | 2.2
- 4: O1-N2-C4-C5 -144°; C9-C10-O11-C12 -43°; C10-O11-C12-C13 151° | 2.8
- 5: O1-N2-C4-C5 -144°; C9-C10-O11-C12 66°; C10-O11-C12-C13 -165° | 3.3